Computed vibrations (gas phase, harmonic):

**COC(=N)CCF, C4H8FNO**

Vibrational wavenumbers, cm⁻¹: 43, 125, 160, 198, 234, 302, 379, 483, 569, 655, 849, 870, 886, 996, 1030, 1073, 1119, 1142, 1187, 1227, 1244, 1289, 1339, 1426, 1436, 1459, 1488, 1492, 1510, 1523, 1716, 3058, 3060, 3065, 3105, 3124, 3139, 3172, 3540
Zero-point energy: 3.392 eV
Entropy at 298.15 K (vibrations below 60 cm^-1 counted as 60): 362.8 J/(mol K)
Rotational constants (GHz): 7.044, 1.390, 1.229

**CC(=O)C/C=N/OC(=O)CCCl, C7H10ClNO3**

Vibrational wavenumbers, cm⁻¹: 21, 28, 36, 51, 78, 82, 113, 115, 170, 206, 241, 314, 335, 364, 429, 468, 556, 577, 617, 699, 786, 803, 815, 850, 937, 948, 953, 984, 1028, 1053, 1095, 1133, 1162, 1170, 1191, 1238, 1291, 1310, 1325, 1379, 1393, 1404, 1451, 1473, 1474, 1486, 1502, 1697, 1778, 1835, 3032, 3046, 3070, 3103, 3113, 3115, 3117, 3158, 3168, 3176
Zero-point energy: 4.559 eV
Entropy at 298.15 K (vibrations below 60 cm^-1 counted as 60): 506.8 J/(mol K)
Rotational constants (GHz): 3.153, 0.202, 0.196